Calculated positions (Å), relaxed molecules. Atoms in the order of the SMILES, hydrogens last

15
C4H8BrNO
C -0.03 1.56 -1.34
C 0.81 1.13 -0.15
C 0.52 -0.27 0.28
N 1.28 -1.29 0.30
O -0.77 -0.39 0.68
C -1.14 -1.69 1.08
Br -3.00 -1.62 1.60
H 0.16 0.91 -2.20
H -1.09 1.51 -1.11
H 0.21 2.58 -1.63
H 0.61 1.79 0.70
H 1.87 1.20 -0.38
H 2.20 -1.03 -0.03
H -0.57 -2.02 1.94
H -1.05 -2.39 0.26

SMILES: CCC(=N)OCBr


25
C10H13NO
N -0.49 -3.12 3.18
C -0.72 -2.19 2.53
C -0.97 -1.01 1.70
C 0.31 -0.54 1.00
C 0.84 -1.59 0.05
C 1.39 -1.30 -1.13
C 1.57 0.10 -1.64
C 1.33 1.13 -0.55
C 0.09 0.80 0.28
C -1.14 0.80 -0.58
C -1.88 2.03 -0.83
O -2.38 1.07 0.09
H -1.74 -1.26 0.97
H -1.38 -0.22 2.33
H 1.06 -0.38 1.78
H 0.76 -2.62 0.37
H 1.73 -2.12 -1.76
H 0.88 0.26 -2.48
H 2.57 0.21 -2.05
H 2.20 1.15 0.12
H 1.24 2.13 -0.98
H -0.06 1.58 1.04
H -1.22 0.00 -1.31
H -2.46 2.14 -1.74
H -1.53 2.95 -0.38

SMILES: N#CC[C@H]1C=CCC[C@H]1[C@@H]1CO1